# Geometry and vibrations (computed, isolated molecules, Å, at the energy minimum)

## Cc1ccc(O[C@H](C)Cl)c(C(=O)O[C@@]2([C@H](C)/C=N/O)CCCN2)c1, C17H23ClN2O4

Vibrational wavenumbers, cm⁻¹: 24, 26, 35, 39, 44, 61, 67, 84, 91, 103, 115, 150, 161, 172, 184, 188, 212, 242, 259, 265, 269, 278, 304, 318, 345, 352, 370, 385, 399, 403, 414, 438, 454, 495, 513, 525, 565, 576, 594, 618, 653, 656, 682, 711, 723, 777, 801, 816, 837, 852, 857, 890, 922, 929, 933, 941, 948, 953, 958, 963, 984, 1004, 1022, 1025, 1035, 1068, 1079, 1102, 1112, 1121, 1141, 1152, 1155, 1158, 1192, 1208, 1232, 1236, 1254, 1255, 1274, 1276, 1301, 1305, 1313, 1324, 1335, 1338, 1345, 1356, 1378, 1384, 1410, 1420, 1421, 1441, 1443, 1457, 1486, 1488, 1497, 1502, 1502, 1504, 1508, 1516, 1529, 1533, 1622, 1660, 1700, 1756, 2982, 3036, 3041, 3056, 3067, 3095, 3104, 3105, 3108, 3120, 3124, 3124, 3129, 3131, 3132, 3141, 3148, 3155, 3180, 3193, 3220, 3580, 3843
Zero-point energy: 242.5 kcal/mol
Entropy at 298.15 K (vibrations below 60 cm^-1 counted as 60): 699.4 J/(mol K)
Rotational constants (GHz): 0.331, 0.140, 0.116

47
C17H23ClN2O4
C -0.7106 -2.2888 -1.2572
C -0.1874 1.9186 1.8524
C 1.7339 -1.3948 -1.2857
N 2.4343 -3.4975 -2.1875
H 3.6475 -0.4005 -1.2656
C 0.2805 3.1622 -1.5260
O 0.3619 -1.6306 1.3642
H 0.9774 2.3596 -1.7638
C -0.5306 2.7678 -0.3227
H -2.5692 -2.5861 -2.3837
C -0.7823 0.0641 3.2604
H -2.2266 -0.1672 -2.2129
H 2.4624 0.3779 -2.3070
H -1.7455 -0.4917 -3.8914
C -1.5613 -2.2044 -2.5296
C -0.4879 2.7834 2.8987
H -0.8538 -1.0077 3.3867
H -0.3391 3.8418 2.7477
H -1.3000 0.9689 6.4429
C 2.0731 -2.3008 -2.4276
C -0.3247 0.5384 2.0266
H 2.3481 0.5565 -0.5486
C -0.9581 2.2881 4.1045
H 1.9303 -1.9334 -0.3611
O 2.7181 -4.1763 -3.3846
H -1.1894 2.9764 4.9070
C -1.1214 0.9163 4.3019
H -0.3708 3.3575 -2.3742
H 2.9886 -5.0416 -3.0708
O 0.3570 2.4697 0.7068
Cl -1.6270 4.1457 0.1205
O -0.0772 -0.1150 -0.2401
H -1.3343 -2.1984 -0.3721
N -0.1275 -0.4136 -2.5505
C 0.2335 -1.0726 -1.3309
H -1.2059 1.9373 -0.5055
H -1.3495 -0.6541 5.7500
C 2.5956 -0.1348 -1.3528
H 0.8519 4.0598 -1.3020
H -0.1508 -3.2160 -1.1698
C -1.6549 0.3793 5.5995
H -2.7450 0.4099 5.6102
C -1.5243 -0.7186 -2.8506
C 0.0381 -0.5154 1.0308
H -1.0918 -2.7585 -3.3416
H 2.0127 -1.9302 -3.4477
H 0.1017 0.5690 -2.5474

## Cc1ccc(O[C@H](C)F)cc1, C9H11FO

Vibrational wavenumbers, cm⁻¹: 24, 50, 82, 128, 174, 231, 285, 312, 344, 391, 421, 449, 515, 570, 594, 655, 714, 759, 827, 836, 845, 888, 951, 976, 978, 1009, 1037, 1066, 1115, 1132, 1170, 1182, 1201, 1244, 1271, 1321, 1342, 1392, 1401, 1419, 1443, 1451, 1494, 1497, 1497, 1505, 1555, 1635, 1666, 3038, 3060, 3064, 3104, 3126, 3154, 3157, 3175, 3177, 3207, 3223
Zero-point energy: 113.7 kcal/mol
Entropy at 298.15 K (vibrations below 60 cm^-1 counted as 60): 427.9 J/(mol K)
Rotational constants (GHz): 3.321, 0.550, 0.489

22
C9H11FO
H -1.6681 -2.2785 0.3558
C -0.9932 -1.4671 0.5957
H 0.7854 2.2300 -4.1477
C 0.2436 1.3213 -2.3012
H 0.1072 -2.5968 3.5722
H -1.0096 -3.3861 2.4584
H -1.5824 -2.1109 3.5270
H 1.3904 1.4435 1.3939
C 0.4385 -0.3414 2.1383
H 2.0748 2.2084 -2.9290
O 0.4692 1.5438 -0.9558
C 0.1333 0.5405 -0.0747
F -1.1092 1.4676 -2.5755
H 0.9034 -0.2712 3.1130
C 1.0080 2.3422 -3.0900
C -0.4205 -1.4067 1.8615
H -1.2242 -0.5574 -1.3348
C -0.7421 -2.4330 2.9109
C -0.7343 -0.5015 -0.3752
H 0.7168 3.3373 -2.7625
C 0.7181 0.6242 1.1843
H 0.4949 0.2918 -2.5647